**Calculated geometry and vibrations (gas phase, Å, at the energy minimum)**

Clc1ccccc1OC[C@H]1C[C@@H]2[C@H]3CCC[C@H]3N[C@@H]2C1, C17H22ClNO:

42
Clc1ccccc1OC[C@H]1C[C@@H]2[C@H]3CCC[C@H]3N[C@@H]2C1 C17H22ClNO
H 2.452 1.718 -3.432
H 1.633 -2.180 -1.846
O 0.813 0.986 -1.403
C -2.286 -1.435 3.562
N -1.998 -1.805 0.570
H -2.701 -1.209 0.990
C 0.383 3.286 -1.258
C 1.437 4.871 -2.725
H -0.394 -0.419 4.030
H 1.530 -2.443 0.494
H -3.180 -0.899 3.243
H -3.152 -3.198 2.552
C -0.238 -1.515 2.148
C 1.056 2.226 -1.880
Cl -0.693 2.949 0.052
H 0.034 5.383 -1.168
H 0.598 -2.019 2.638
C 2.108 3.830 -3.349
H 2.578 0.054 -1.927
C 0.206 -0.780 0.885
H 0.388 0.276 1.077
C 0.569 4.593 -1.673
H -1.696 -3.525 3.485
C 1.922 2.514 -2.934
H 2.784 4.033 -4.167
H -1.281 0.309 2.714
H 1.235 -0.145 -3.076
C 1.498 -0.102 -2.015
C -1.014 -0.647 3.164
C 1.419 -1.403 0.177
H -1.444 -0.004 -0.360
H 2.352 -0.890 0.412
H -0.843 -3.423 1.235
H 1.583 5.891 -3.047
C -0.415 -1.644 -1.347
H -0.893 -1.305 -2.266
H -2.372 -1.561 4.639
C -0.997 -0.960 -0.098
C 1.094 -1.386 -1.323
H -0.601 -2.716 -1.258
C -2.183 -2.792 2.842
C -1.292 -2.515 1.645

Harmonic vibrations (cm^-1): 24, 29, 37, 47, 74, 105, 124, 139, 162, 186, 224, 252, 273, 279, 338, 381, 402, 445, 450, 463, 498, 555, 571, 602, 615, 665, 693, 705, 715, 727, 759, 761, 774, 813, 827, 845, 850, 856, 860, 898, 906, 939, 947, 949, 961, 979, 983, 988, 1004, 1025, 1033, 1060, 1062, 1080, 1088, 1092, 1099, 1106, 1133, 1143, 1156, 1179, 1182, 1202, 1210, 1220, 1228, 1243, 1256, 1276, 1282, 1290, 1306, 1307, 1308, 1314, 1318, 1325, 1334, 1338, 1347, 1351, 1364, 1376, 1387, 1398, 1419, 1470, 1481, 1486, 1492, 1497, 1499, 1513, 1523, 1530, 1625, 1641, 3001, 3025, 3035, 3041, 3045, 3046, 3051, 3054, 3055, 3060, 3078, 3087, 3090, 3098, 3100, 3110, 3112, 3191, 3204, 3216, 3224, 3517
Zero-point energy: 9.901 eV
Entropy at 298.15 K (vibrations below 60 cm^-1 counted as 60): 560.3 J/(mol K)
Rotational constants (GHz): 0.674, 0.180, 0.154

CC[C@]1(N(C)CC(C)=O)CCCO[C@H]1C(F)F, C12H21F2NO2:

38
CC[C@]1(N(C)CC(C)=O)CCCO[C@H]1C(F)F C12H21F2NO2
H 1.627 -1.768 -3.305
H 1.774 -1.735 1.842
H -1.013 2.071 -1.346
C 0.922 -1.311 -2.614
C -3.291 0.334 0.565
C 0.153 2.145 1.210
C -2.383 -0.466 1.460
C 2.002 0.001 0.537
H 0.624 2.685 0.390
H -1.286 0.887 2.612
H 2.376 1.022 0.639
H 0.321 -3.060 -1.539
N -0.372 0.865 0.754
F -0.260 1.975 -3.186
O -2.706 -1.538 1.921
C 0.810 -2.107 -1.331
H 2.647 -0.466 -0.206
H -0.048 -1.241 -3.107
H 1.806 -2.332 -0.948
H -1.025 -1.236 -0.650
H -4.301 -0.058 0.638
H -0.447 -0.620 2.316
C 2.159 -0.716 1.872
C -1.045 0.154 1.836
H -0.674 2.757 1.569
H -2.945 0.263 -0.465
H 1.652 -0.190 2.680
C 0.579 0.070 -0.059
H 3.214 -0.775 2.136
C 0.002 -1.332 -0.296
H 0.888 2.059 2.020
C -0.546 1.352 -2.014
H -3.266 1.389 0.837
O 1.448 -0.007 -2.369
C 0.739 0.775 -1.435
H -0.037 -1.892 0.637
H 1.377 1.652 -1.298
F -1.476 0.395 -2.305

Harmonic vibrations (cm^-1): 45, 63, 74, 86, 96, 106, 132, 140, 175, 190, 220, 231, 256, 262, 286, 315, 318, 334, 349, 365, 383, 398, 444, 456, 473, 534, 548, 560, 587, 643, 732, 777, 794, 805, 830, 878, 892, 901, 918, 955, 972, 1017, 1022, 1029, 1052, 1068, 1076, 1079, 1099, 1143, 1147, 1158, 1179, 1182, 1200, 1211, 1244, 1258, 1266, 1306, 1312, 1321, 1327, 1344, 1370, 1374, 1383, 1392, 1399, 1406, 1408, 1419, 1420, 1433, 1461, 1473, 1478, 1486, 1488, 1498, 1505, 1509, 1518, 1519, 1526, 1529, 1771, 2981, 3030, 3043, 3045, 3048, 3051, 3052, 3057, 3069, 3077, 3090, 3096, 3098, 3114, 3119, 3121, 3122, 3125, 3128, 3130, 3163
Zero-point energy: 8.932 eV
Entropy at 298.15 K (vibrations below 60 cm^-1 counted as 60): 560.3 J/(mol K)
Rotational constants (GHz): 0.568, 0.415, 0.352

CC[C@]1(N(C)CC(C)=O)CCCO[C@@H]1C(F)F, C12H21F2NO2:

38
CC[C@]1(N(C)CC(C)=O)CCCO[C@@H]1C(F)F C12H21F2NO2
H -0.215 -1.244 -1.810
C 2.631 1.456 -1.063
H 1.475 -1.018 -0.807
H 1.373 0.173 2.804
H -1.287 -4.498 -0.093
H 0.115 -3.390 -0.057
C 0.161 0.419 0.119
H -2.784 0.526 0.216
C -0.971 -3.464 -0.004
H 3.443 2.180 -1.051
C -2.216 -0.287 0.674
C 2.725 0.466 0.077
H 1.462 -1.081 0.939
C -1.150 -1.202 -1.248
H -2.824 -1.190 0.597
O -2.390 -3.127 -1.889
O 1.436 2.212 -0.963
F -2.032 1.833 -1.412
C -1.596 -2.653 -1.108
C 0.318 0.423 2.696
H -1.886 -0.691 -1.878
H 0.029 1.003 3.571
H -0.911 3.125 -0.382
H 3.612 -0.158 -0.046
C 0.063 1.223 1.424
F -0.605 3.183 -2.340
N -0.937 -0.562 0.035
C 1.471 -0.397 0.093
H 2.647 0.931 -2.027
H -2.091 -0.080 1.733
C 0.271 1.417 -1.078
H -0.242 -0.511 2.707
H -0.920 1.693 1.477
H 0.304 0.852 -2.019
H -1.261 -3.060 0.965
H 2.835 1.010 1.017
H 0.781 2.040 1.361
C -0.833 2.445 -1.229

Harmonic vibrations (cm^-1): 40, 47, 54, 87, 90, 122, 137, 148, 172, 188, 192, 210, 227, 251, 266, 303, 332, 346, 368, 394, 412, 420, 430, 467, 498, 511, 530, 555, 570, 605, 646, 738, 791, 804, 875, 882, 886, 899, 953, 975, 1007, 1011, 1033, 1048, 1064, 1075, 1077, 1108, 1115, 1132, 1150, 1158, 1172, 1182, 1196, 1206, 1238, 1256, 1267, 1285, 1304, 1312, 1335, 1341, 1355, 1364, 1375, 1382, 1391, 1395, 1399, 1411, 1418, 1457, 1463, 1468, 1475, 1485, 1488, 1494, 1503, 1507, 1512, 1521, 1524, 1539, 1774, 2989, 2999, 3010, 3030, 3037, 3044, 3045, 3048, 3058, 3082, 3086, 3091, 3098, 3107, 3113, 3116, 3119, 3120, 3123, 3138, 3165
Zero-point energy: 8.916 eV
Entropy at 298.15 K (vibrations below 60 cm^-1 counted as 60): 564.9 J/(mol K)
Rotational constants (GHz): 0.577, 0.364, 0.304